Computed bond dissociation enthalpy by substituent (isolated molecules, 298.15 K, machine-learned potential, ±2 kJ/mol):

substituent	molecule	product	bond dissociation enthalpy (kJ/mol)
cyclopropyl	C#CCNS(=O)(=O)c1cccc(C2CC2)c1	C#CC[NH] + O=[S](=O)c1cccc(C2CC2)c1	308
aminomethyl	C#CCNS(=O)(=O)c1cccc(CN)c1	C#CC[NH] + NCc1cccc([S](=O)=O)c1	308
dimethylamino	C#CCNS(=O)(=O)c1cccc(N(C)C)c1	C#CC[NH] + CN(C)c1cccc([S](=O)=O)c1	309
hydroxymethyl	C#CCNS(=O)(=O)c1cccc(CO)c1	C#CC[NH] + O=[S](=O)c1cccc(CO)c1	310
cyano	C#CCNS(=O)(=O)c1cccc(C#N)c1	C#CC[NH] + N#Cc1cccc([S](=O)=O)c1	310
amino	C#CCNS(=O)(=O)c1cccc(N)c1	C#CC[NH] + Nc1cccc([S](=O)=O)c1	310
methoxy	C#CCNS(=O)(=O)c1cccc(OC)c1	C#CC[NH] + COc1cccc([S](=O)=O)c1	310
methyl	C#CCNS(=O)(=O)c1cccc(C)c1	C#CC[NH] + Cc1cccc([S](=O)=O)c1	310
H	C#CCNS(=O)(=O)c1ccccc1	C#CC[NH] + O=[S](=O)c1ccccc1	311
vinyl	C#CCNS(=O)(=O)c1cccc(C=C)c1	C#CC[NH] + C=Cc1cccc([S](=O)=O)c1	311
ethyl	C#CCNS(=O)(=O)c1cccc(CC)c1	C#CC[NH] + CCc1cccc([S](=O)=O)c1	311
acetamido	C#CCNS(=O)(=O)c1cccc(NC(C)=O)c1	C#CC[NH] + CC(=O)Nc1cccc([S](=O)=O)c1	311
isopropyl	C#CCNS(=O)(=O)c1cccc(C(C)C)c1	C#CC[NH] + CC(C)c1cccc([S](=O)=O)c1	311
tert-butyl	C#CCNS(=O)(=O)c1cccc(C(C)(C)C)c1	C#CC[NH] + CC(C)(C)c1cccc([S](=O)=O)c1	311
hydroxy	C#CCNS(=O)(=O)c1cccc(O)c1	C#CC[NH] + O=[S](=O)c1cccc(O)c1	312
methylthio	C#CCNS(=O)(=O)c1cccc(SC)c1	C#CC[NH] + CSc1cccc([S](=O)=O)c1	312
mercapto	C#CCNS(=O)(=O)c1cccc(S)c1	C#CC[NH] + O=[S](=O)c1cccc(S)c1	313
ethynyl	C#CCNS(=O)(=O)c1cccc(C#C)c1	C#CC[NH] + C#Cc1cccc([S](=O)=O)c1	313
fluoro	C#CCNS(=O)(=O)c1cccc(F)c1	C#CC[NH] + O=[S](=O)c1cccc(F)c1	313
methoxycarbonyl	C#CCNS(=O)(=O)c1cccc(C(=O)OC)c1	C#CC[NH] + COC(=O)c1cccc([S](=O)=O)c1	313
chloro	C#CCNS(=O)(=O)c1cccc(Cl)c1	C#CC[NH] + O=[S](=O)c1cccc(Cl)c1	313
bromo	C#CCNS(=O)(=O)c1cccc(Br)c1	C#CC[NH] + O=[S](=O)c1cccc(Br)c1	313
carboxy	C#CCNS(=O)(=O)c1cccc(C(=O)O)c1	C#CC[NH] + O=C(O)c1cccc([S](=O)=O)c1	314
acetyl	C#CCNS(=O)(=O)c1cccc(C(C)=O)c1	C#CC[NH] + CC(=O)c1cccc([S](=O)=O)c1	314
formyl	C#CCNS(=O)(=O)c1cccc(C=O)c1	C#CC[NH] + O=Cc1cccc([S](=O)=O)c1	314
carbamoyl	C#CCNS(=O)(=O)c1cccc(C(N)=O)c1	C#CC[NH] + NC(=O)c1cccc([S](=O)=O)c1	314
trifluoromethyl	C#CCNS(=O)(=O)c1cccc(C(F)(F)F)c1	C#CC[NH] + O=[S](=O)c1cccc(C(F)(F)F)c1	315
nitro	C#CCNS(=O)(=O)c1cccc([N+](=O)[O-])c1	C#CC[NH] + O=[N+]([O-])c1cccc([S](=O)=O)c1	316
methylsulfonyl	C#CCNS(=O)(=O)c1cccc(S(C)(=O)=O)c1	C#CC[NH] + CS(=O)(=O)c1cccc([S](=O)=O)c1	318
acetoxy	C#CCNS(=O)(=O)c1cccc(OC(C)=O)c1	C#CC[NH] + CC(=O)Oc1cccc([S](=O)=O)c1	318

substituent	molecule	product	bond dissociation enthalpy (kJ/mol)
carbamoyl	NC(=O)CC(CO)OC(F)(F)F	NC(=O)CC([CH]O)OC(F)(F)F + [H]	392
aminomethyl	NCCC(CO)OC(F)(F)F	NCCC([CH]O)OC(F)(F)F + [H]	397
H	CC(CO)OC(F)(F)F	CC([CH]O)OC(F)(F)F + [H]	398
vinyl	C=CCC(CO)OC(F)(F)F	C=CCC([CH]O)OC(F)(F)F + [H]	400
trifluoromethyl	OCC(CC(F)(F)F)OC(F)(F)F	O[CH]C(CC(F)(F)F)OC(F)(F)F + [H]	401
4-cyanophenyl	N#Cc1ccc(CC(CO)OC(F)(F)F)cc1	N#Cc1ccc(CC([CH]O)OC(F)(F)F)cc1 + [H]	401
bromo	OCC(CBr)OC(F)(F)F	O[CH]C(CBr)OC(F)(F)F + [H]	405

substituent	molecule	product	bond dissociation enthalpy (kJ/mol)
H	FCOc1ccccc1	FCOc1[c]cccc1 + [H]	474
formyl	O=Cc1cccc(OCF)c1	O=Cc1cc[c]c(OCF)c1 + [H]	475
hydroxymethyl	OCc1cccc(OCF)c1	OCc1cc[c]c(OCF)c1 + [H]	475
aminomethyl	NCc1cccc(OCF)c1	NCc1cc[c]c(OCF)c1 + [H]	476
ethyl	CCc1cccc(OCF)c1	CCc1cc[c]c(OCF)c1 + [H]	476
methyl	Cc1cccc(OCF)c1	Cc1cc[c]c(OCF)c1 + [H]	476
methoxycarbonyl	COC(=O)c1cccc(OCF)c1	COC(=O)c1cc[c]c(OCF)c1 + [H]	476
carboxy	O=C(O)c1cccc(OCF)c1	O=C(O)c1cc[c]c(OCF)c1 + [H]	476
isopropyl	CC(C)c1cccc(OCF)c1	CC(C)c1cc[c]c(OCF)c1 + [H]	476
ethynyl	C#Cc1cccc(OCF)c1	C#Cc1cc[c]c(OCF)c1 + [H]	476
phenyl	FCOc1cccc(-c2ccccc2)c1	FCOc1[c]ccc(-c2ccccc2)c1 + [H]	476
tert-butyl	CC(C)(C)c1cccc(OCF)c1	CC(C)(C)c1cc[c]c(OCF)c1 + [H]	476
cyclopropyl	FCOc1cccc(C2CC2)c1	FCOc1[c]ccc(C2CC2)c1 + [H]	476
acetyl	CC(=O)c1cccc(OCF)c1	CC(=O)c1cc[c]c(OCF)c1 + [H]	476
cyano	N#Cc1cccc(OCF)c1	N#Cc1cc[c]c(OCF)c1 + [H]	477
vinyl	C=Cc1cccc(OCF)c1	C=Cc1cc[c]c(OCF)c1 + [H]	477
trifluoromethyl	FCOc1cccc(C(F)(F)F)c1	FCOc1[c]ccc(C(F)(F)F)c1 + [H]	477
carbamoyl	NC(=O)c1cccc(OCF)c1	NC(=O)c1cc[c]c(OCF)c1 + [H]	477
benzyl	FCOc1cccc(Cc2ccccc2)c1	FCOc1[c]ccc(Cc2ccccc2)c1 + [H]	477
bromo	FCOc1cccc(Br)c1	FCOc1[c]ccc(Br)c1 + [H]	477
mercapto	FCOc1cccc(S)c1	FCOc1[c]ccc(S)c1 + [H]	478
chloro	FCOc1cccc(Cl)c1	FCOc1[c]ccc(Cl)c1 + [H]	478
methylthio	CSc1cccc(OCF)c1	CSc1cc[c]c(OCF)c1 + [H]	478
methylsulfonyl	CS(=O)(=O)c1cccc(OCF)c1	CS(=O)(=O)c1cc[c]c(OCF)c1 + [H]	478
nitro	O=[N+]([O-])c1cccc(OCF)c1	O=[N+]([O-])c1cc[c]c(OCF)c1 + [H]	478
fluoro	FCOc1cccc(F)c1	FCOc1[c]ccc(F)c1 + [H]	479
amino	Nc1cccc(OCF)c1	Nc1cc[c]c(OCF)c1 + [H]	479
acetamido	CC(=O)Nc1cccc(OCF)c1	CC(=O)Nc1cc[c]c(OCF)c1 + [H]	479
methoxy	COc1cccc(OCF)c1	COc1cc[c]c(OCF)c1 + [H]	479
hydroxy	Oc1cccc(OCF)c1	Oc1cc[c]c(OCF)c1 + [H]	479
dimethylamino	CN(C)c1cccc(OCF)c1	CN(C)c1cc[c]c(OCF)c1 + [H]	479
acetoxy	CC(=O)Oc1cccc(OCF)c1	CC(=O)Oc1cc[c]c(OCF)c1 + [H]	480